Computed tautomers (gas phase, 298.15 K, machine-learned potential, ±1.5 kJ/mol)

tautomer A            tautomer B    ΔH (A to B) (kJ/mol)  ΔG (A to B) (kJ/mol)
N=c1ccc(=O)[nH][nH]1  Nc1ccc(O)nn1  -59.9                 -58.7
Nc1ccc(=O)[nH]n1      Nc1ccc(O)nn1  20.1                  20.6
N=c1ccc(O)n[nH]1      Nc1ccc(O)nn1  -39.8                 -38.8
N=C(O)CCCCCN          NCCCCCC(N)=O  -54.0                 -51.2
NCCCCC=C(N)O          NCCCCCC(N)=O  -95.8                 -93.7